**Bond lengths and angles (computed, isolated molecules, atoms numbered as in the SMILES, hydrogens last)**

CC(C)[C@H](C=O)/C=C\[S@@](C)=O

| bond | length (Å) |
| --- | --- |
| C1-C2 | 1.523 |
| C2-C3 | 1.525 |
| C2-C4 | 1.551 |
| C4-C5 | 1.507 |
| C5=O6 | 1.207 |
| C4-C7 | 1.497 |
| C7=C8 | 1.334 |
| C8-S9 | 1.775 |
| S9-C10 | 1.799 |
| S9=O11 | 1.483 |

| angle | value (degrees) |
| --- | --- |
| C1-C2-C3 | 111.0 |
| C1-C2-C4 | 111.0 |
| C3-C2-C4 | 112.3 |
| C2-C4-C5 | 108.4 |
| C2-C4-C7 | 113.0 |
| C5-C4-C7 | 110.7 |
| C4-C5-O6 | 125.5 |
| C4-C7-C8 | 128.1 |
| C7-C8-S9 | 127.8 |
| C8-S9-C10 | 95.4 |
| C8-S9-O11 | 110.7 |
| C10-S9-O11 | 106.2 |

CC(C)[C@H](C=O)/C=C/c1ccc(F)cc1

| bond | length (Å) |
| --- | --- |
| C1-C2 | 1.524 |
| C2-C3 | 1.524 |
| C2-C4 | 1.531 |
| C4-C5 | 1.519 |
| C5=O6 | 1.206 |
| C4-C7 | 1.503 |
| C7=C8 | 1.338 |
| C8-C9 | 1.467 |
| C9:C10 | 1.397 |
| C10:C11 | 1.390 |
| C11:C12 | 1.381 |
| C12-F13 | 1.342 |
| C12:C14 | 1.385 |
| C14:C15 | 1.386 |
| C15:C9 | 1.400 |

| angle | value (degrees) |
| --- | --- |
| C1-C2-C3 | 110.3 |
| C1-C2-C4 | 110.8 |
| C3-C2-C4 | 110.8 |
| C2-C4-C5 | 112.9 |
| C2-C4-C7 | 113.2 |
| C5-C4-C7 | 104.9 |
| C4-C5-O6 | 124.7 |
| C4-C7-C8 | 124.2 |
| C7-C8-C9 | 126.3 |
| C8-C9-C10 | 119.0 |
| C8-C9-C15 | 122.8 |
| C10-C9-C15 | 118.3 |
| C9-C10-C11 | 121.5 |
| C10-C11-C12 | 118.3 |

CC(C)[C@H](C=O)/C=C/c1ccccc1

| bond | length (Å) |
| --- | --- |
| C1-C2 | 1.524 |
| C2-C3 | 1.524 |
| C2-C4 | 1.531 |
| C4-C5 | 1.518 |
| C5=O6 | 1.206 |
| C4-C7 | 1.504 |
| C7=C8 | 1.338 |
| C8-C9 | 1.467 |
| C9:C10 | 1.397 |
| C10:C11 | 1.390 |
| C11:C12 | 1.389 |
| C12:C13 | 1.393 |
| C13:C14 | 1.387 |
| C14:C9 | 1.400 |

| angle | value (degrees) |
| --- | --- |
| C1-C2-C3 | 110.3 |
| C1-C2-C4 | 110.8 |
| C3-C2-C4 | 110.6 |
| C2-C4-C5 | 113.1 |
| C2-C4-C7 | 113.2 |
| C5-C4-C7 | 105.0 |
| C4-C5-O6 | 124.7 |
| C4-C7-C8 | 124.3 |
| C7-C8-C9 | 126.2 |
| C8-C9-C10 | 118.9 |
| C8-C9-C14 | 122.7 |
| C10-C9-C14 | 118.4 |
| C9-C10-C11 | 121.0 |
| C10-C11-C12 | 120.0 |

CC(C)[C@H](C=O)/C=C\c1ccccc1

| bond | length (Å) |
| --- | --- |
| C1-C2 | 1.523 |
| C2-C3 | 1.524 |
| C2-C4 | 1.538 |
| C4-C5 | 1.511 |
| C5=O6 | 1.207 |
| C4-C7 | 1.503 |
| C7=C8 | 1.341 |
| C8-C9 | 1.471 |
| C9:C10 | 1.400 |
| C10:C11 | 1.388 |
| C11:C12 | 1.391 |
| C12:C13 | 1.390 |
| C13:C14 | 1.391 |
| C14:C9 | 1.399 |

| angle | value (degrees) |
| --- | --- |
| C1-C2-C3 | 110.6 |
| C1-C2-C4 | 110.6 |
| C3-C2-C4 | 110.6 |
| C2-C4-C5 | 109.8 |
| C2-C4-C7 | 111.4 |
| C5-C4-C7 | 107.5 |
| C4-C5-O6 | 124.9 |
| C4-C7-C8 | 127.3 |
| C7-C8-C9 | 128.1 |
| C8-C9-C10 | 118.3 |
| C8-C9-C14 | 123.1 |
| C10-C9-C14 | 118.5 |
| C9-C10-C11 | 121.0 |
| C10-C11-C12 | 120.0 |

CC(C)/C=C/[C@H](C=O)B(O)O

| bond | length (Å) |
| --- | --- |
| C1-C2 | 1.528 |
| C2-C3 | 1.527 |
| C2-C4 | 1.498 |
| C4=C5 | 1.333 |
| C5-C6 | 1.515 |
| C6-C7 | 1.506 |
| C7=O8 | 1.214 |
| C6-B9 | 1.593 |
| B9-O10 | 1.360 |
| B9-O11 | 1.354 |

| angle | value (degrees) |
| --- | --- |
| C1-C2-C3 | 110.5 |
| C1-C2-C4 | 110.3 |
| C3-C2-C4 | 110.4 |
| C2-C4-C5 | 124.8 |
| C4-C5-C6 | 124.5 |
| C5-C6-C7 | 105.6 |
| C5-C6-B9 | 110.1 |
| C7-C6-B9 | 114.3 |
| C6-C7-O8 | 124.5 |
| C6-B9-O10 | 117.0 |
| C6-B9-O11 | 122.8 |
| O10-B9-O11 | 120.2 |